Distorted molecules: calculated positions (Å), relaxed positions (Å), forces (kcal/mol/Å, ±0.2) and work on the way back, half of force times distance (kcal/mol); atoms in the order of the SMILES, hydrogens last

CS(=O)(=O)CC(=O)N=[N+]=[N-]

atom x y z x0 y0 z0 Fx Fy Fz work
C1 -1.476 0.265 1.363 -1.583 0.464 1.353 -138.7 85.8 -95.8 16.4
S2 -0.035 -0.421 1.434 -0.030 -0.363 1.448 167.8 104.1 128.4 4.3
O3 0.595 0.008 2.774 0.561 -0.080 2.720 -47.6 -37.1 -84.7 4.7
O4 -0.147 -1.758 1.122 -0.204 -1.713 1.007 5.3 -83.5 -34.4 -0.1
C5 1.077 0.599 0.302 0.985 0.469 0.227 -60.2 -503.2 -109.2 39.6
C6 0.359 0.305 -1.223 0.507 0.170 -1.167 569.2 -148.6 334.3 61.5
O7 -0.481 0.453 -1.770 -0.513 0.619 -1.634 -558.7 152.8 -302.3 1.1
N8 1.314 -0.737 -1.745 1.385 -0.700 -1.841 13.6 -38.3 -97.2 4.4
N9 0.968 -1.085 -2.990 0.955 -0.998 -2.984 -49.3 -40.9 -102.4 -1.8
N10 0.571 -1.455 -4.141 0.657 -1.326 -4.012 73.8 66.2 203.3 20.6
H11 -1.397 1.270 1.634 -1.454 1.497 1.664 19.5 42.7 10.1 4.4
H12 -2.014 0.489 0.200 -1.962 0.397 0.338 35.3 -37.0 76.6 7.9
H13 -2.153 -0.016 2.132 -2.230 -0.065 2.048 -15.0 -30.8 4.9 1.1
H14 2.089 -0.089 0.362 1.988 0.091 0.406 -60.3 46.8 -9.2 7.1
H15 1.183 1.420 0.407 0.938 1.537 0.426 45.2 421.1 77.5 19.8

Sum of the work: 191.2 kcal/mol. Energy above the relaxed shape: 189.6 kcal/mol

C=C[C@H](OC(C)=O)C(=O)OC

atom x y z x0 y0 z0 Fx Fy Fz work
C1 0.924 1.648 -2.165 0.917 1.635 -2.181 -40.2 0.0 -68.2 0.7
C2 1.294 1.179 -1.029 1.300 1.180 -0.992 37.4 -22.2 95.7 1.9
C3 0.704 -0.028 -0.262 0.700 -0.005 -0.299 -36.0 60.6 -58.7 1.9
O4 -0.286 -0.601 -1.115 -0.278 -0.597 -1.131 8.5 2.8 -4.5 0.1
C5 -0.737 -1.799 -0.704 -0.750 -1.785 -0.685 -18.5 12.6 -9.5 0.1
C6 -1.848 -2.313 -1.569 -1.857 -2.277 -1.561 -9.6 1.3 19.3 0.1
O7 -0.332 -2.306 0.290 -0.312 -2.340 0.287 12.1 -22.0 24.6 0.5
C8 0.070 0.438 0.998 0.055 0.433 1.012 8.6 3.5 28.5 0.1
O9 -1.101 0.524 1.180 -1.126 0.521 1.203 -20.8 4.7 2.8 0.3
O10 1.002 0.738 1.934 1.002 0.737 1.905 9.7 -6.3 -33.8 0.5
C11 0.519 1.209 3.158 0.496 1.184 3.170 -43.0 -30.7 25.9 1.0
H12 1.400 2.511 -2.597 1.396 2.501 -2.615 0.9 2.2 -1.9 0.0
H13 0.120 1.135 -2.744 0.127 1.155 -2.739 17.2 15.0 11.9 0.2
H14 2.110 1.660 -0.427 2.089 1.671 -0.436 -18.5 -8.7 -16.4 0.2
H15 1.457 -0.674 -0.042 1.474 -0.733 -0.050 46.8 -47.2 13.0 1.7
H16 -2.690 -1.621 -1.489 -2.684 -1.571 -1.517 3.5 1.8 -1.1 0.1
H17 -1.544 -2.343 -2.593 -1.519 -2.332 -2.593 2.9 -4.7 -14.2 0.0
H18 -2.193 -3.275 -1.181 -2.182 -3.252 -1.217 7.4 3.3 -6.9 0.2
H19 1.379 1.408 3.758 1.370 1.390 3.776 9.9 4.0 7.9 0.0
H20 -0.111 0.376 3.650 -0.113 0.407 3.623 20.3 32.9 -14.7 0.7
H21 -0.100 2.099 3.033 -0.104 2.080 3.039 1.4 -2.8 0.5 0.0

Sum of the work: 10.3 kcal/mol. Energy above the relaxed shape: 10.2 kcal/mol

O=C(O)N(CCO)c1ccc([N+](=O)[O-])cc1

atom x y z x0 y0 z0 Fx Fy Fz work
O1 1.081 3.447 0.374 1.219 3.310 0.424 3.3 -63.4 -7.6 4.4
C2 0.751 2.334 -0.091 0.713 2.375 -0.157 -2.3 203.2 -122.1 8.2
O3 0.418 2.373 -1.537 0.443 2.397 -1.480 -20.6 -112.0 85.3 0.8
N4 0.461 1.273 0.494 0.387 1.195 0.439 -90.8 -110.9 -196.2 13.1
C5 0.762 1.175 1.697 0.731 1.083 1.858 3.6 -110.4 382.7 35.8
C6 2.192 0.864 2.260 2.214 0.945 2.124 28.9 88.1 -146.7 13.9
O7 2.709 -0.286 1.586 2.651 -0.308 1.614 -6.5 -3.3 24.9 0.6
C8 -0.281 0.212 -0.283 -0.322 0.147 -0.203 -29.5 -7.7 25.1 1.9
C9 -1.606 0.431 -0.969 -1.475 0.414 -0.945 129.1 -48.0 62.0 9.6
C10 -2.186 -0.682 -1.432 -2.179 -0.623 -1.533 -130.5 62.5 -106.2 6.8
C11 -1.768 -1.936 -1.240 -1.732 -1.923 -1.351 35.1 -80.3 -7.5 0.5
N12 -2.476 -3.087 -1.906 -2.485 -3.024 -1.958 -92.1 -3.2 -49.0 1.6
O13 -2.240 -4.275 -1.671 -2.094 -4.163 -1.747 19.3 41.4 7.6 3.4
O14 -3.480 -2.782 -2.704 -3.460 -2.737 -2.638 75.8 -7.2 54.2 2.4
C15 -0.581 -2.209 -0.605 -0.602 -2.212 -0.605 31.8 1.6 24.1 -0.3
C16 0.177 -1.069 -0.051 0.110 -1.168 -0.033 -130.2 -23.4 -92.8 4.7
H17 0.790 3.171 -1.653 0.743 3.263 -1.777 41.4 106.8 -32.7 6.0
H18 0.105 0.220 2.372 0.204 0.215 2.250 29.0 53.8 -58.4 4.9
H19 0.438 1.973 2.424 0.372 1.974 2.371 2.6 0.6 -30.4 0.7
H20 2.346 1.008 3.322 2.370 0.997 3.205 -3.7 -7.8 0.2 0.0
H21 2.684 1.882 1.535 2.746 1.772 1.654 -8.8 -55.7 64.3 6.6
H22 3.670 -0.265 1.572 3.609 -0.322 1.619 -5.3 3.6 3.1 0.1
H23 -1.836 1.404 -1.065 -1.818 1.430 -1.060 -32.9 66.3 -18.7 0.5
H24 -3.150 -0.492 -2.293 -3.072 -0.441 -2.110 63.9 -19.7 70.5 8.4
H25 -0.219 -3.290 -0.527 -0.283 -3.237 -0.492 -11.7 42.4 0.9 1.5
H26 0.953 -1.305 0.485 1.008 -1.360 0.533 101.0 -17.6 63.3 4.8

Sum of the work: 140.8 kcal/mol. Energy above the relaxed shape: 145.7 kcal/mol